Distorted molecules, calculated positions (Å) and forces (kcal/mol/Å, ±0.2). Atoms in the order of the SMILES, hydrogens last

# C[S@](=O)C[C@@H](C=O)c1ccc(C#N)cc1

Energy above the relaxed shape: 8.7 kcal/mol

atom  x (Å)   y (Å)   z (Å)   Fx (kcal/mol/Å)  Fy (kcal/mol/Å)  Fz (kcal/mol/Å)
C1    -0.544  1.919   -1.797  25.2             5.5              17.0
S2    -2.146  1.227   -1.539  -20.1            -0.4             -39.9
O3    -2.591  1.662   -0.218  -9.0             7.8              33.6
C4    -1.773  -0.547  -1.427  13.3             27.7             -23.5
C5    -1.470  -0.903  -0.027  29.8             -63.8            -10.5
C6    -1.542  -2.457  0.080   -2.4             15.9             29.2
O7    -1.782  -3.226  -0.801  -1.6             -4.3             -20.2
C8    -0.128  -0.502  0.488   34.1             12.0             0.0
C9    1.064   -1.067  -0.065  -22.3            14.5             16.9
C10   2.304   -0.632  0.405   -11.1            3.3              3.8
C11   2.382   0.372   1.390   -10.1            -0.1             5.1
C12   3.690   0.813   1.818   5.5              5.9              3.3
N13   4.740   1.198   2.146   -15.3            -6.7             -4.5
C14   1.205   0.938   1.961   22.4             -42.6            -49.6
C15   -0.021  0.498   1.478   23.8             -21.4            -11.4
H16   0.123   1.626   -0.952  -8.3             7.6              -16.2
H17   -0.667  3.019   -1.816  -0.5             -15.0            0.4
H18   -0.149  1.574   -2.750  0.8              -0.1             -0.4
H19   -2.647  -1.071  -1.776  -6.9             -3.1             -3.6
H20   -0.955  -0.703  -2.140  -2.7             -6.8             5.1
H21   -2.225  -0.553  0.605   -27.1            17.8             24.8
H22   -1.388  -2.841  1.106   3.2              3.0              0.4
H23   0.974   -1.826  -0.843  4.5              3.9              5.5
H24   3.210   -1.074  0.029   3.9              0.5              -2.3
H25   1.304   1.692   2.668   -0.4             26.3             26.9
H26   -0.895  0.931   1.853   -28.9            12.8             10.1

# O=N[C@H](CCO)CC(F)F

Energy above the relaxed shape: 5.4 kcal/mol

atom  x (Å)   y (Å)   z (Å)   Fx (kcal/mol/Å)  Fy (kcal/mol/Å)  Fz (kcal/mol/Å)
O1    -1.161  0.264   2.173   -27.4            20.8             31.5
N2    -0.406  -0.447  1.600   18.2             -6.0             -35.4
C3    -0.171  0.003   0.171   10.5             -59.1            -9.4
C4    1.357   0.039   0.020   -11.6            30.5             -11.3
C5    2.070   -1.264  0.193   -13.5            -5.8             -25.7
O6    1.605   -2.121  -0.886  8.7              9.7              17.1
C7    -0.893  1.236   -0.277  -11.2            -11.9            32.5
C8    -2.381  1.060   -0.440  1.1              -9.4             43.7
F9    -2.628  0.053   -1.299  -5.1             -0.9             -18.4
F10   -2.880  2.221   -0.899  -9.8             4.4              -13.1
H11   -0.490  -0.901  -0.427  2.8              19.5             12.6
H12   1.755   0.763   0.724   3.7              3.3              6.6
H13   1.543   0.478   -0.970  4.3              -7.9             2.8
H14   1.813   -1.669  1.159   2.5              -8.6             6.1
H15   3.139   -1.077  0.110   2.9              -5.0             1.2
H16   1.957   -2.998  -0.738  0.5              -1.9             0.0
H17   -0.710  2.028   0.434   -1.4             9.1              3.7
H18   -0.526  1.525   -1.214  14.3             10.8             -32.2
H19   -2.928  0.794   0.491   10.5             8.3              -12.2

# COC(=O)COC(=N)CC(=O)O

Energy above the relaxed shape: 24.6 kcal/mol

atom  x (Å)   y (Å)   z (Å)   Fx (kcal/mol/Å)  Fy (kcal/mol/Å)  Fz (kcal/mol/Å)
C1    2.322   0.708   -3.229  55.9             -30.2            -12.8
O2    2.019   -0.392  -2.422  -19.2            -2.2             62.2
C3    1.611   0.005   -1.161  -10.9            -42.0            44.4
O4    1.517   1.113   -0.701  7.6              -6.9             -29.4
C5    1.286   -1.301  -0.172  -13.4            40.5             -112.3
O6    0.600   -0.934  0.945   12.4             7.9              43.7
C7    -0.669  -0.434  0.842   19.3             -37.8            -104.2
N8    -1.199  -0.535  -0.340  -33.1            29.6             59.7
C9    -1.127  0.020   2.144   -2.9             -6.5             20.5
C10   -2.561  0.443   2.202   -21.4            30.6             -35.6
O11   -3.323  0.605   1.248   25.0             -15.4            40.1
O12   -2.866  0.837   3.442   46.3             -23.1            4.6
H13   3.145   1.260   -2.826  6.2              13.3             9.4
H14   2.668   0.285   -4.153  -1.9             -2.3             -12.3
H15   1.488   1.271   -3.357  -52.6            44.4             -10.9
H16   0.737   -1.933  -0.900  -0.1             -0.6             20.3
H17   2.253   -1.706  -0.033  15.9             -12.0            25.9
H18   -2.173  -0.142  -0.207  27.3             -11.9            -13.6
H19   -0.500  0.856   2.474   -3.7             -2.7             0.8
H20   -0.927  -0.817  2.834   -5.1             10.7             0.8
H21   -3.757  1.084   3.460   -51.6            16.7             -1.2

# COc1ccc(-c2ccc(C(=O)O)cc2)cc1

Energy above the relaxed shape: 19.0 kcal/mol

atom  x (Å)   y (Å)   z (Å)   Fx (kcal/mol/Å)  Fy (kcal/mol/Å)  Fz (kcal/mol/Å)
C1    4.341   -2.943  1.773   -21.9            -51.6            -42.3
O2    3.640   -1.897  2.331   11.3             2.2              21.4
C3    2.630   -1.394  1.625   -11.6            47.5             40.0
C4    2.201   -1.813  0.424   -43.4            10.7             -47.5
C5    1.084   -1.189  -0.223  28.5             -5.1             44.8
C6    0.392   -0.137  0.387   13.2             -30.8            -26.1
C7    -0.762  0.457   -0.274  6.1              62.1             8.5
C8    -0.920  1.887   -0.195  -85.8            -55.0            -54.8
C9    -2.080  2.480   -0.839  59.9             -30.1            26.5
C10   -2.955  1.682   -1.547  -1.0             -28.9            1.9
C11   -4.142  2.247   -2.213  82.0             82.3             56.2
O12   -4.909  1.657   -2.824  -90.2            -68.3            -67.3
O13   -4.206  3.622   -2.079  -0.2             -11.7            1.0
C14   -2.762  0.267   -1.644  14.8             42.0             13.8
C15   -1.661  -0.288  -1.010  -17.8            -47.7            -13.1
C16   0.874   0.300   1.599   25.6             2.8              41.8
C17   1.987   -0.295  2.229   -23.8            11.2             1.8
H18   5.112   -3.244  2.447   9.6              -0.5             10.0
H19   3.651   -3.871  1.576   26.0             35.8             9.2
H20   4.775   -2.665  0.791   -1.9             -2.4             11.3
H21   2.698   -2.601  -0.062  8.7              -20.0            -15.1
H22   0.794   -1.583  -1.151  -9.2             -6.3             -25.5
H23   -0.234  2.466   0.295   35.5             30.5             26.0
H24   -2.174  3.538   -0.791  -7.8             12.5             -1.1
H25   -4.987  3.887   -2.578  0.2              0.1              0.7
H26   -3.462  -0.314  -2.202  -6.3             -6.3             -4.5
H27   -1.542  -1.410  -1.069  -0.4             32.3             3.2
H28   0.360   1.092   2.135   1.5              -1.0             -2.6
H29   2.288   0.048   3.235   -1.5             -6.4             -18.3

# CC#Cc1ccc(CC(=O)O)[nH]1

Energy above the relaxed shape: 11.2 kcal/mol

atom  x (Å)   y (Å)   z (Å)   Fx (kcal/mol/Å)  Fy (kcal/mol/Å)  Fz (kcal/mol/Å)
C1    -4.354  0.605   -1.707  46.8             -31.2            -47.9
C2    -3.018  0.690   -1.134  -53.2            1.0              -16.6
C3    -1.954  0.769   -0.618  81.7             8.6              37.0
C4    -0.633  0.875   -0.002  -42.8            39.8             -9.7
C5    0.055   2.035   0.439   -7.3             -35.7            -9.6
C6    1.302   1.598   0.939   -1.9             -47.1            1.4
C7    1.326   0.190   0.835   -39.9            9.4              -14.6
C8    2.341   -0.809  1.272   -19.9            7.7              18.4
C9    2.492   -1.951  0.335   28.3             -27.9            -33.9
O10   1.661   -2.528  -0.337  -2.1             17.6             20.0
O11   3.795   -2.348  0.254   -8.4             4.2              6.6
N12   0.083   -0.228  0.262   73.3             45.8             37.2
H13   -4.299  0.855   -2.783  -2.5             -6.1             10.1
H14   -5.036  1.234   -1.291  -39.4            44.3             33.1
H15   -4.724  -0.397  -1.600  -4.5             -11.6            -2.2
H16   -0.308  3.039   0.420   -4.3             3.8              -4.0
H17   2.101   2.158   1.399   -3.0             3.3              -3.0
H18   3.262   -0.274  1.453   9.5              -5.2             -4.4
H19   2.069   -1.266  2.245   -0.2             4.0              -7.3
H20   3.812   -3.111  -0.342  -1.8             2.7              1.5
H21   -0.081  -1.155  -0.007  -8.6             -27.4            -11.9

# C[S@](=O)[C@@H]1CCC=C1CCl

Energy above the relaxed shape: 35.8 kcal/mol

atom  x (Å)   y (Å)   z (Å)   Fx (kcal/mol/Å)  Fy (kcal/mol/Å)  Fz (kcal/mol/Å)
C1    1.621   -1.991  -1.366  -19.7            -14.7            -8.0
S2    1.195   -1.230  0.184   7.3              8.6              8.2
O3    0.570   -2.292  0.983   -6.7             -15.2            14.3
C4    -0.187  -0.103  -0.320  86.2             -17.4            -119.3
C5    0.468   1.149   -0.993  1.3              47.4             38.9
C6    0.482   2.192   0.296   -15.4            -21.9            -41.3
C7    -0.627  1.599   1.170   68.4             12.8             -53.0
C8    -0.854  0.356   0.789   -119.1           6.8              94.3
C9    -1.949  -0.429  1.493   71.4             -126.2           -102.0
Cl10  -3.398  -0.854  0.406   16.0             11.3             4.1
H11   0.710   -2.392  -1.839  7.8              -11.0            12.6
H12   1.901   -1.235  -2.041  20.3             25.9             -17.9
H13   2.438   -2.723  -1.230  -15.7            8.8              1.6
H14   -0.686  -0.604  -1.139  -19.5            -13.9            10.3
H15   1.533   1.054   -1.285  -16.9            -7.6             -5.5
H16   -0.158  1.605   -1.833  19.4             -20.7            26.4
H17   0.233   3.190   -0.088  7.6              -2.4             10.1
H18   1.479   2.145   0.750   -8.0             7.1              1.3
H19   -1.024  2.163   1.935   -25.0            15.5             38.1
H20   -2.377  -0.044  2.289   -36.3            48.7             86.8
H21   -1.505  -1.526  1.680   -23.5            58.2             -0.1